Computed effects of one substituent (gas phase, 298.15 K, ±3 kJ/mol)

**Bond dissociation enthalpy**

substituent: molecule | product | bond dissociation enthalpy (kJ/mol)
- aminomethyl: CS(=O)(=O)c1cccc(NCCN)c1 | CS(=O)(=O)c1[c]ccc(NCCN)c1 + [H] | 483
- acetyl: CC(=O)CNc1cccc(S(C)(=O)=O)c1 | CC(=O)CNc1cc[c]c(S(C)(=O)=O)c1 + [H] | 483
- methoxycarbonyl: COC(=O)CNc1cccc(S(C)(=O)=O)c1 | COC(=O)CNc1cc[c]c(S(C)(=O)=O)c1 + [H] | 483
- carboxy: CS(=O)(=O)c1cccc(NCC(=O)O)c1 | CS(=O)(=O)c1[c]ccc(NCC(=O)O)c1 + [H] | 483
- dimethylamino: CN(C)CNc1cccc(S(C)(=O)=O)c1 | CN(C)CNc1cc[c]c(S(C)(=O)=O)c1 + [H] | 483
- amino: CS(=O)(=O)c1cccc(NCN)c1 | CS(=O)(=O)c1[c]ccc(NCN)c1 + [H] | 483
- chloro: CS(=O)(=O)c1cccc(NCCl)c1 | CS(=O)(=O)c1[c]ccc(NCCl)c1 + [H] | 484
- bromo: CS(=O)(=O)c1cccc(NCBr)c1 | CS(=O)(=O)c1[c]ccc(NCBr)c1 + [H] | 484

- methyl: Cc1ccc2ccc(Cc3ccccc3)cc2n1 | Cc1c[c]c2ccc(Cc3ccccc3)cc2n1 + [H] | 469
- H: c1ccc(Cc2ccc3cccnc3c2)cc1 | [c]1ccnc2cc(Cc3ccccc3)ccc12 + [H] | 470
- amino: Nc1ccc2ccc(Cc3ccccc3)cc2n1 | Nc1c[c]c2ccc(Cc3ccccc3)cc2n1 + [H] | 471
- mercapto: Sc1ccc2ccc(Cc3ccccc3)cc2n1 | Sc1c[c]c2ccc(Cc3ccccc3)cc2n1 + [H] | 471
- bromo: Brc1ccc2ccc(Cc3ccccc3)cc2n1 | Brc1c[c]c2ccc(Cc3ccccc3)cc2n1 + [H] | 472
- chloro: Clc1ccc2ccc(Cc3ccccc3)cc2n1 | Clc1c[c]c2ccc(Cc3ccccc3)cc2n1 + [H] | 472
- hydroxy: Oc1ccc2ccc(Cc3ccccc3)cc2n1 | Oc1c[c]c2ccc(Cc3ccccc3)cc2n1 + [H] | 473
- fluoro: Fc1ccc2ccc(Cc3ccccc3)cc2n1 | Fc1c[c]c2ccc(Cc3ccccc3)cc2n1 + [H] | 474

**Deprotonation enthalpy**

substituent: molecule | product | deprotonation enthalpy (kJ/mol)
- trifluoromethyl: O=C(CO)c1cccc(C(F)(F)F)c1 | O=C([CH-]O)c1cccc(C(F)(F)F)c1 | 1449
- acetyl: CC(=O)c1cccc(C(=O)CO)c1 | CC(=O)c1cccc(C(=O)[CH-]O)c1 | 1455
- mercapto: O=C(CO)c1cccc(S)c1 | O=C([CH-]O)c1cccc(S)c1 | 1466
- phenyl: O=C(CO)c1cccc(-c2ccccc2)c1 | O=C([CH-]O)c1cccc(-c2ccccc2)c1 | 1473
- benzyl: O=C(CO)c1cccc(Cc2ccccc2)c1 | O=C([CH-]O)c1cccc(Cc2ccccc2)c1 | 1477
- methoxy: COc1cccc(C(=O)CO)c1 | COc1cccc(C(=O)[CH-]O)c1 | 1479
- ethyl: CCc1cccc(C(=O)CO)c1 | CCc1cccc(C(=O)[CH-]O)c1 | 1483
- amino: Nc1cccc(C(=O)CO)c1 | Nc1cccc(C(=O)[CH-]O)c1 | 1487